Bond strengths, computed (isolated molecules, 298.15 K, from a machine-learned potential, ±0.02 eV)

**O=CC=CC(O)[N+](=O)[O-]**

bond: radicals formed, bond dissociation enthalpy (eV)
C-H: O=CC=[C]C(O)[N+](=O)[O-] + hydrogen atom ([H]), 4.820
O-H: [O]C(C=CC=O)[N+](=O)[O-] + hydrogen atom ([H]), 4.820
C-H: O=C[C]=CC(O)[N+](=O)[O-] + hydrogen atom ([H]), 4.789
C-C: formyl radical ([CH]=O) + [CH]=CC(O)[N+](=O)[O-], 4.192
C-H: O=[C]C=CC(O)[N+](=O)[O-] + hydrogen atom ([H]), 3.947
C-C: [CH]=CC=O + O=[N+]([O-])[CH]O, 3.853
C-O: O=CC=C[CH][N+](=O)[O-] + hydroxyl radical ([OH]), 3.501
C-H: O=CC=C[C](O)[N+](=O)[O-] + hydrogen atom ([H]), 3.196
C-N: O=CC=C[CH]O + O=[N+][O-], 1.338

**O=CC=CC(O)c1ccc([N+](=O)[O-])cc1**

C-H: O=CC=CC(O)c1c[c]c([N+](=O)[O-])cc1 + hydrogen atom ([H]), 5.012
C-H: O=CC=CC(O)c1[c]cc([N+](=O)[O-])cc1 + hydrogen atom ([H]), 4.928
C-H: O=C[C]=CC(O)c1ccc([N+](=O)[O-])cc1 + hydrogen atom ([H]), 4.795
C-H: O=CC=[C]C(O)c1ccc([N+](=O)[O-])cc1 + hydrogen atom ([H]), 4.713
O-H: [O]C(C=CC=O)c1ccc([N+](=O)[O-])cc1 + hydrogen atom ([H]), 4.695
C-C: formyl radical ([CH]=O) + [CH]=CC(O)c1ccc([N+](=O)[O-])cc1, 4.190
C-H: O=[C]C=CC(O)c1ccc([N+](=O)[O-])cc1 + hydrogen atom ([H]), 3.925
C-C: [CH]=CC=O + O=[N+]([O-])c1ccc([CH]O)cc1, 3.645
C-N: O=CC=CC(O)c1cc[c]cc1 + O=[N+][O-], 3.161
C-C: O=CC=C[CH]O + O=[N+]([O-])c1cc[c]cc1, 3.098
C-O: O=CC=C[CH]c1ccc([N+](=O)[O-])cc1 + hydroxyl radical ([OH]), 3.076
C-H: O=CC=C[C](O)c1ccc([N+](=O)[O-])cc1 + hydrogen atom ([H]), 2.735

**O=CC=CC(O)c1ccncc1**

C-H: O=CC=CC(O)c1[c]cncc1 + hydrogen atom ([H]), 4.909
C-H: O=C[C]=CC(O)c1ccncc1 + hydrogen atom ([H]), 4.803
C-H: O=CC=[C]C(O)c1ccncc1 + hydrogen atom ([H]), 4.717
O-H: [O]C(C=CC=O)c1ccncc1 + hydrogen atom ([H]), 4.706
C-H: O=CC=CC(O)c1c[c]ncc1 + hydrogen atom ([H]), 4.672
C-C: formyl radical ([CH]=O) + [CH]=CC(O)c1ccncc1, 4.204
C-H: O=[C]C=CC(O)c1ccncc1 + hydrogen atom ([H]), 3.925
C-C: [CH]=CC=O + O[CH]c1ccncc1, 3.727
C-O: O=CC=C[CH]c1ccncc1 + hydroxyl radical ([OH]), 3.168
C-C: O=CC=C[CH]O + [c]1ccncc1, 3.056
C-H: O=CC=C[C](O)c1ccncc1 + hydrogen atom ([H]), 2.749

**C#CC(O)CC(=O)CBr**

C-H: [C]#CC(O)CC(=O)CBr + hydrogen atom ([H]), 5.764
C-C: [C]#C + O=C(CBr)C[CH]O, 5.114
O-H: C#CC([O])CC(=O)CBr + hydrogen atom ([H]), 4.717
C-H: C#CC(O)[CH]C(=O)CBr + hydrogen atom ([H]), 4.111
C-H: C#CC(O)CC(=O)[CH]Br + hydrogen atom ([H]), 3.941
C-C: C#CC([CH2])O + O=[C]CBr, 3.714
C-H: C#C[C](O)CC(=O)CBr + hydrogen atom ([H]), 3.635
C-O: C#C[CH]CC(=O)CBr + hydroxyl radical ([OH]), 3.619
C-C: C#CC(O)C[C]=O + [CH2]Br, 3.565
C-C: C#C[CH]O + [CH2]C(=O)CBr, 3.029
C-Br: C#CC(O)CC([CH2])=O + bromine atom ([Br]), 2.699